**Computed geometry (isolated molecules, Å, at the energy minimum)**

36
C14H16N4O2
H 2.204 -1.706 -2.109
C 0.862 0.533 1.831
H 0.206 1.397 -1.026
H 2.156 -0.510 -0.812
H 1.114 3.989 4.715
C -1.118 1.538 -2.674
H -0.235 -4.207 0.951
H -1.785 2.209 -2.127
H -0.095 -2.428 -1.499
O -1.867 0.649 -3.495
C 0.742 -0.140 -2.434
H 1.417 0.539 -2.956
H -2.431 1.166 -4.070
C 1.418 3.140 4.129
C -0.307 0.705 -1.699
H -1.858 -2.633 0.223
C 0.075 -3.172 1.090
C 1.368 1.473 2.763
C 0.343 -0.216 1.039
C 0.544 -1.909 -0.767
N 2.591 1.556 3.235
C -2.160 0.658 -0.055
H -0.385 2.620 3.108
C -0.394 -1.062 0.099
C -1.092 -2.192 0.863
H 0.510 -3.060 2.081
C -1.238 -0.176 -0.831
N 0.588 2.457 3.301
H 0.236 -0.732 -3.199
N -2.843 1.342 0.580
H -1.830 -0.818 -1.487
O 1.095 -2.841 0.132
C 1.543 -1.072 -1.518
H -1.553 -1.864 1.791
H -0.438 2.144 -3.279
N 2.618 2.621 4.107
SMILES: N#C[C@H]1[C@H](CO)CC[C@H]2OCC[C@@]21C#Cc1nnc[nH]1

36
C14H16N4O2
H -3.254 -1.028 1.758
H 0.344 -1.533 2.546
C -0.185 -1.603 1.587
C 1.649 1.501 0.943
N 3.994 4.088 0.269
H 2.951 5.237 -1.178
O -1.956 -1.504 -2.714
H -2.488 -1.140 3.349
O -1.505 -2.078 1.786
C 0.780 0.677 1.101
C -2.302 -1.000 2.284
N -0.885 2.248 -1.314
N 1.988 3.490 -0.382
H 0.942 -0.691 -1.338
H 0.006 -1.748 -3.356
C -0.962 1.163 -0.917
H 1.602 -2.201 0.619
H -1.946 -0.603 -0.397
H -1.045 -2.924 -0.734
C 2.450 2.602 0.548
H -0.525 -0.067 -3.155
H -2.121 1.085 1.583
H 0.562 -3.146 -1.410
C -0.074 -1.100 -1.319
C -0.601 -1.077 -2.742
C -0.928 -0.210 -0.400
H -2.317 -1.437 -3.599
H -1.065 0.675 2.934
C 0.559 -2.527 0.651
C 2.991 4.392 -0.515
H 1.092 3.445 -0.847
C -0.034 -2.515 -0.750
C -1.513 0.293 2.019
H 0.544 -3.532 1.071
C -0.401 -0.173 1.066
N 3.652 2.941 0.951
SMILES: N#C[C@H]1[C@H](CO)CC[C@@H]2OCC[C@]12C#Cc1nnc[nH]1